## Computed geometry (gas phase, Å, at the energy minimum)

36
C13H14ClN7O
C -2.128 -2.796 2.719
Cl 1.611 -2.203 -1.785
C 0.464 -1.946 -0.470
H -2.446 -1.449 -1.897
O 0.926 0.518 1.119
N -1.408 -2.845 1.590
H 1.982 0.369 -0.625
C 0.422 -2.082 2.924
C 1.378 4.406 0.647
C -0.136 -2.484 1.702
H 1.464 -1.801 2.974
H -0.952 1.137 -0.711
H -3.165 -3.095 2.647
C -0.131 0.483 -1.025
C -0.635 -0.971 -0.778
H -1.991 0.606 -2.974
N -0.301 -2.017 4.031
H 1.877 2.487 -2.439
H 1.237 5.011 1.531
C -1.387 -1.293 -2.091
C 1.106 0.891 -0.226
H -1.305 -0.989 0.075
H -1.000 -2.203 -2.545
N 1.745 5.050 -0.447
C 1.734 3.027 -1.516
H -0.962 -0.343 -4.043
C 1.346 2.380 -0.334
N 0.710 -2.578 0.588
H -2.187 -2.345 4.821
H 0.856 0.125 -2.743
N 1.932 4.334 -1.563
N 1.169 3.086 0.767
C -1.137 -0.071 -3.006
C -1.587 -2.382 3.922
N 0.026 0.640 -2.464
H 0.872 1.342 1.625
SMILES: O[C@H](c1cnncn1)[C@H]1NCC[C@H]1/C(Cl)=N\c1cnccn1

27
C10H11NO4S
H 0.664 2.991 2.221
H -1.576 1.688 2.617
C -0.703 -1.170 -0.395
C 0.611 -1.393 0.001
C 1.634 -1.266 -0.936
C 3.032 -1.504 -0.514
H -2.770 0.791 0.477
H 2.153 -0.832 -2.961
H 1.519 1.931 1.110
H -0.468 0.397 2.224
H 3.158 -1.791 0.545
O -3.180 -1.706 0.149
O -1.457 -1.897 1.952
H 0.926 3.498 0.528
H -0.209 -0.458 -3.665
C -0.570 1.996 0.771
C -1.210 1.070 1.794
C 1.339 -0.923 -2.256
O 3.988 -1.399 -1.247
C 0.022 -0.715 -2.642
N -2.304 0.300 1.233
C -1.005 -0.837 -1.712
O -1.094 2.180 -0.304
C 0.711 2.661 1.184
H -2.035 -0.682 -2.000
H 0.824 -1.681 1.022
S -2.000 -1.250 0.803
SMILES: CC(=O)CNS(=O)(=O)c1cccc(C=O)c1

17
C4H8N2O3
C 0.350 0.801 0.476
H -1.302 2.162 1.054
H -0.861 -1.680 -2.195
H 0.429 0.050 -1.531
H 2.178 1.610 0.250
O -0.470 -1.943 0.898
H 1.621 -0.652 -0.428
O 0.540 0.374 1.811
C -0.292 -1.530 -0.240
H 0.177 -0.529 1.866
O -1.916 0.865 -0.366
C -1.078 1.326 0.368
C 0.583 -0.327 -0.522
N -0.797 -2.165 -1.320
H -1.453 -2.905 -1.143
H 1.076 2.637 0.854
N 1.213 1.905 0.167
SMILES: NC(=O)C[C@](N)(O)C=O

30
C9H14BFN2O3
H 0.940 0.901 0.713
N -1.526 2.089 0.963
C -1.016 3.447 1.121
H 0.745 -4.738 1.810
B 0.875 -1.438 -0.531
C 0.286 -0.044 -0.951
O 2.139 -1.568 -0.065
O 0.251 -2.793 2.046
H -1.835 -0.073 -1.526
N 1.024 1.052 -0.291
C -1.212 0.233 -0.687
C 0.202 2.235 -0.578
H -2.506 2.007 1.198
H 0.418 2.556 -1.597
C -1.257 1.746 -0.433
C 0.362 3.358 0.454
H 0.661 4.301 0.003
H 1.127 3.081 1.180
C 0.492 -3.762 1.365
H 0.463 0.074 -2.027
H 2.561 -0.703 -0.026
H -1.557 -0.295 0.202
C 0.463 -3.727 -0.105
F 0.686 -4.907 -2.103
H -0.966 3.724 2.173
H -1.632 4.191 0.598
H -1.926 2.272 -1.127
C 0.705 -4.855 -0.778
H 0.925 -5.795 -0.297
O 0.107 -2.569 -0.704
SMILES: O=C/C(=C/F)OB(O)[C@H]1C[C@H]2NCC[C@H]2N1

30
C9H14BFN2O3
C -3.023 2.304 -0.297
C -2.620 3.503 -0.720
H -0.678 -1.116 -0.064
H 2.234 -2.389 2.083
O -2.258 1.175 -0.380
F -1.404 3.687 -1.225
H 1.082 1.076 -1.230
H 3.487 -2.452 0.839
H 0.212 -0.201 -2.105
N 0.886 -0.243 1.137
C 1.915 -0.888 -0.928
C 1.544 -3.022 0.083
C 2.437 -2.218 1.025
C 2.151 -0.784 0.595
H 2.971 -0.110 0.842
C -4.383 2.117 0.244
C -0.135 -0.173 0.062
N 1.575 -2.300 -1.196
C 0.733 0.041 -1.183
B -1.084 1.055 0.329
H 0.520 -3.048 0.462
H 2.792 -0.594 -1.505
H 0.560 -0.808 1.910
H 0.112 1.690 1.613
O -5.210 2.995 0.335
H -3.242 4.382 -0.678
H 1.867 -4.052 -0.053
H 2.279 -2.707 -1.793
O -0.726 1.994 1.230
H -4.593 1.084 0.567
SMILES: O=C/C(=C/F)OB(O)[C@H]1C[C@@H]2NCC[C@@H]2N1

18
C7H8N2O
H -3.048 -1.350 -0.645
N 1.075 2.789 0.834
C -2.131 -1.790 -0.250
O -0.100 1.297 2.055
C 1.002 0.491 0.092
C 2.249 0.496 -0.406
H 0.422 -1.248 -1.040
C -1.185 -0.705 0.185
H -1.559 -0.041 0.951
H -2.426 -2.395 0.609
H 2.569 -0.275 -1.093
H 1.435 3.024 -0.071
C 0.590 1.542 1.082
C -1.574 -2.680 -1.268
C 0.054 -0.554 -0.292
H 2.975 1.238 -0.110
N -1.111 -3.369 -2.071
H 0.762 3.528 1.438
SMILES: C=C(/C=C/CC#N)C(N)=O